## Bond dissociation enthalpies of CS(=O)(=O)NCC=O (computed, gas phase, 298.15 K, from a machine-learned potential, ±0.02 eV)

{"bond": "C-H", "radicals_formed": "[CH2]S(=O)(=O)NCC=O + [H]", "bond_dissociation_enthalpy_ev": 4.499}
{"bond": "N-H", "radicals_formed": "CS(=O)(=O)[N]CC=O + [H]", "bond_dissociation_enthalpy_ev": 4.430}
{"bond": "C-H", "radicals_formed": "CS(=O)(=O)NC[C]=O + [H]", "bond_dissociation_enthalpy_ev": 3.922}
{"bond": "C-N", "radicals_formed": "CS([NH])(=O)=O + [CH2]C=O", "bond_dissociation_enthalpy_ev": 3.498}
{"bond": "C-H", "radicals_formed": "CS(=O)(=O)N[CH]C=O + [H]", "bond_dissociation_enthalpy_ev": 3.498}
{"bond": "C-C", "radicals_formed": "[CH2]NS(C)(=O)=O + [CH]=O", "bond_dissociation_enthalpy_ev": 3.400}
{"bond": "C-S", "radicals_formed": "[CH3] + O=CCN[S](=O)=O", "bond_dissociation_enthalpy_ev": 3.244}
{"bond": "N-S", "radicals_formed": "C[S](=O)=O + [NH]CC=O", "bond_dissociation_enthalpy_ev": 3.237}